## Isomers (computed, gas phase, 298.15 K, ±0.2 kcal/mol)

### C6H9NO2

| isomer | ΔH relative to the lowest isomer listed (kcal/mol) |
| --- | --- |
| O=C1N[C@@H](C2CC2)[C@H]1O | 0.5 |
| O=C1N[C@@H](C2CC2)[C@@H]1O | 0.0 |

### C7H9F3O

| isomer | ΔH relative to the lowest isomer listed (kcal/mol) |
| --- | --- |
| CC/C=C\C=C\OC(F)(F)F | 1.5 |
| CC/C=C\C=C/OC(F)(F)F | 1.3 |
| CC/C=C/C=C/OC(F)(F)F | 0.4 |
| CC/C=C/C=C\OC(F)(F)F | 0.0 |

### C8H12O4

| isomer | ΔH relative to the lowest isomer listed (kcal/mol) |
| --- | --- |
| O=C(O)[C@H]1CC[C@@H](C(=O)O)CC1 | 0.4 |
| O=C(O)[C@H]1CC[C@H](C(=O)O)CC1 | 0.0 |